# Calculated isomers (gas phase, 298.15 K, ±0.012 eV)

## C15H26ClNOS2Si

isomer: enthalpy above the lowest of these (eV)
CO[C@H]1CC[C@H](CCl)C[C@H]([Si](C)(C)C)[C@@H]1Sc1cncs1: 0.000
CO[C@H]1CC[C@H](CCl)C[C@H]([Si](C)(C)C)[C@H]1Sc1cncs1: 0.058
CO[C@H]1CC[C@H](CCl)C[C@@H]([Si](C)(C)C)[C@@H]1Sc1cncs1: 0.063
CO[C@H]1CC[C@@H](CCl)C[C@H]([Si](C)(C)C)[C@H]1Sc1cncs1: 0.071

## C9H14O4

CC(=O)CC[C@H](OC(C)=O)[C@@H]1CO1: 0.000
CC(=O)CC[C@H](OC(C)=O)[C@H]1CO1: 0.020

## C11H10N2O4

O=C(O)C/N=C/C=C/c1ccc([N+](=O)[O-])cc1: 0.000
O=C(O)C/N=C\C=C\c1ccc([N+](=O)[O-])cc1: 0.081
O=C(O)C/N=C/C=C\c1ccc([N+](=O)[O-])cc1: 0.114
O=C(O)C/N=C\C=C/c1ccc([N+](=O)[O-])cc1: 0.215